Conformers (calculated, gas phase, atoms numbered as in the SMILES, hydrogens last, from a machine-learned potential, ±0.1 kcal/mol)

CC(C)(C)Cc1cccc(CC#N)c1:

| conformer | shape | energy above the lowest (kcal/mol) |
| --- | --- | --- |
| 1 | C1-C2-C5-C6 61°; C2-C5-C6-C7 -89°; C9-C10-C11-C12 13° | 0.00 |
| 2 | C1-C2-C5-C6 179°; C2-C5-C6-C7 -91°; C9-C10-C11-C12 107° | 0.23 |
| 3 | C1-C2-C5-C6 61°; C2-C5-C6-C7 90°; C9-C10-C11-C12 -62° | 0.35 |
| 4 | C1-C2-C5-C6 -61°; C2-C5-C6-C7 -90°; C9-C10-C11-C12 -63° | 0.44 |
| 5 | C1-C2-C5-C6 61°; C2-C5-C6-C7 -91°; C9-C10-C11-C12 -92° | 0.51 |

CC(C)(C)c1cccc(CO)c1:

| conformer | shape | energy above the lowest (kcal/mol) |
| --- | --- | --- |
| 1 | C1-C2-C5-C6 -59°; C8-C9-C10-O11 -126°; C9-C10-O11-H27 53° | 0.00 |
| 2 | C1-C2-C5-C6 1°; C8-C9-C10-O11 176°; C9-C10-O11-H27 178° | 0.92 |
| 3 | C1-C2-C5-C6 -120°; C8-C9-C10-O11 27°; C9-C10-O11-H27 -174° | 1.22 |

CC(C)(C)c1cccc(COC(F)(F)F)c1:

| conformer | shape | energy above the lowest (kcal/mol) |
| --- | --- | --- |
| 1 | C1-C2-C5-C6 -179°; C8-C9-C10-O11 123°; C9-C10-O11-C12 179°; C10-O11-C12-F13 -60° | 0.00 |
| 2 | C1-C2-C5-C6 -119°; C8-C9-C10-O11 50°; C9-C10-O11-C12 -178°; C10-O11-C12-F13 60° | 0.16 |
| 3 | C1-C2-C5-C6 -1°; C8-C9-C10-O11 124°; C9-C10-O11-C12 -89°; C10-O11-C12-F13 57° | 0.58 |
| 4 | C1-C2-C5-C6 -180°; C8-C9-C10-O11 59°; C9-C10-O11-C12 93°; C10-O11-C12-F13 -55° | 0.62 |

CC(C)(C)c1cccc(Cc2ccncc2)c1:

| conformer | shape | energy above the lowest (kcal/mol) |
| --- | --- | --- |
| 1 | C1-C2-C5-C6 179°; C8-C9-C10-C11 -115°; C9-C10-C11-C12 53° | 0.00 |
| 2 | C1-C2-C5-C6 180°; C8-C9-C10-C11 -131°; C9-C10-C11-C12 -121° | 0.01 |
| 3 | C1-C2-C5-C6 -2°; C8-C9-C10-C11 93°; C9-C10-C11-C12 -5° | 0.10 |
| 4 | C1-C2-C5-C6 -124°; C8-C9-C10-C11 -74°; C9-C10-C11-C12 -38° | 0.12 |
| 5 | C1-C2-C5-C6 -119°; C8-C9-C10-C11 52°; C9-C10-C11-C12 63° | 0.25 |